## Calculated bond strengths (gas phase, 298.15 K, ±2 kJ/mol)

### COCc1ccon1

bond	radicals formed	bond dissociation enthalpy (kJ/mol)
C-O	methoxy radical (C[O]) + [CH2]c1ccon1	316
C-O	methyl radical ([CH3]) + [O]Cc1ccon1	354
C-H	CO[CH]c1ccon1 + hydrogen atom ([H])	362
C-H	[CH2]OCc1ccon1 + hydrogen atom ([H])	405
C-C	[CH2]OC + [c]1ccon1	438
C-H	COCc1c[c]on1 + hydrogen atom ([H])	496
C-H	COCc1[c]con1 + hydrogen atom ([H])	510

### CC(CCCc1ccccc1)c1ccccc1

bond	radicals formed	bond dissociation enthalpy (kJ/mol)
C-C	C[CH]c1ccccc1 + [CH2]CCc1ccccc1	323
C-C	methyl radical ([CH3]) + [CH](CCCc1ccccc1)c1ccccc1	325
C-C	[CH2]CC(C)c1ccccc1 + benzyl radical ([CH2]c1ccccc1)	326
C-H	C[C](CCCc1ccccc1)c1ccccc1 + hydrogen atom ([H])	367
C-H	CC(CC[CH]c1ccccc1)c1ccccc1 + hydrogen atom ([H])	369
C-C	[CH2]C(C)c1ccccc1 + [CH2]Cc1ccccc1	380
C-H	CC([CH]CCc1ccccc1)c1ccccc1 + hydrogen atom ([H])	409
C-H	CC(C[CH]Cc1ccccc1)c1ccccc1 + hydrogen atom ([H])	411
C-C	C[CH]CCCc1ccccc1 + phenyl radical ([c]1ccccc1)	425
C-H	[CH2]C(CCCc1ccccc1)c1ccccc1 + hydrogen atom ([H])	425
C-C	[CH2]CCC(C)c1ccccc1 + phenyl radical ([c]1ccccc1)	432
C-H	CC(CCCc1ccccc1)c1c[c]ccc1 + hydrogen atom ([H])	470
C-H	CC(CCCc1ccccc1)c1[c]cccc1 + hydrogen atom ([H])	470
C-H	CC(CCCc1c[c]ccc1)c1ccccc1 + hydrogen atom ([H])	470
C-H	CC(CCCc1[c]cccc1)c1ccccc1 + hydrogen atom ([H])	471
C-H	CC(CCCc1ccccc1)c1cc[c]cc1 + hydrogen atom ([H])	472
C-H	CC(CCCc1cc[c]cc1)c1ccccc1 + hydrogen atom ([H])	472

### C=COCC=Cc1ccc(OC)cc1

bond	radicals formed	bond dissociation enthalpy (kJ/mol)
C-O	C=C[O] + [CH2]C=Cc1ccc(OC)cc1	193
C-O	C=COCC=Cc1ccc([O])cc1 + methyl radical ([CH3])	257
C-H	C=CO[CH]C=Cc1ccc(OC)cc1 + hydrogen atom ([H])	329
C-H	[CH2]Oc1ccc(C=CCOC=C)cc1 + hydrogen atom ([H])	409
C-C	[CH2]OC=C + [CH]=Cc1ccc(OC)cc1	415
C-O	vinyl radical ([CH]=C) + COc1ccc(C=CC[O])cc1	423
C-O	C=COCC=Cc1cc[c]cc1 + methoxy radical (C[O])	428
C-H	C=COCC=[C]c1ccc(OC)cc1 + hydrogen atom ([H])	437
C-H	C=[C]OCC=Cc1ccc(OC)cc1 + hydrogen atom ([H])	459
C-H	C=COC[C]=Cc1ccc(OC)cc1 + hydrogen atom ([H])	460
C-H	C=COCC=Cc1[c]cc(OC)cc1 + hydrogen atom ([H])	469
C-H	C=COCC=Cc1c[c]c(OC)cc1 + hydrogen atom ([H])	471
C-H	[CH]=COCC=Cc1ccc(OC)cc1 + hydrogen atom ([H])	472
C-C	[CH]=CCOC=C + COc1cc[c]cc1	494